Vibrations, computed (gas phase, harmonic):

**CN[C@@]1(C(F)(F)F)C[C@H](O)C[C@@H]2CC[C@]21N(C)CF, C12H20F4N2O**

Vibrational wavenumbers, cm⁻¹: 62, 67, 80, 97, 114, 126, 151, 169, 196, 207, 229, 248, 263, 267, 276, 285, 294, 324, 339, 342, 354, 383, 405, 441, 450, 466, 497, 502, 546, 572, 588, 614, 645, 694, 729, 747, 828, 846, 852, 882, 886, 907, 944, 960, 997, 1022, 1029, 1045, 1057, 1088, 1093, 1104, 1128, 1139, 1147, 1152, 1157, 1166, 1176, 1196, 1207, 1214, 1230, 1260, 1262, 1265, 1273, 1277, 1289, 1311, 1318, 1330, 1343, 1358, 1387, 1397, 1423, 1437, 1466, 1470, 1481, 1497, 1501, 1504, 1507, 1511, 1516, 1520, 1538, 1541, 1554, 3007, 3011, 3037, 3042, 3050, 3066, 3085, 3090, 3093, 3095, 3104, 3119, 3126, 3147, 3148, 3150, 3164, 3188, 3557, 3833
Zero-point energy: 205.7 kcal/mol
Entropy at 298.15 K (vibrations below 60 cm^-1 counted as 60): 566.4 J/(mol K)
Rotational constants (GHz): 0.479, 0.383, 0.310

**C=C[C@@H](S/C=C\C=O)c1ccc([N+](=O)[O-])cc1, C12H11NO3S**

Vibrational wavenumbers, cm⁻¹: 20, 33, 38, 56, 61, 82, 102, 133, 146, 173, 183, 234, 273, 324, 346, 375, 386, 408, 417, 466, 516, 530, 615, 637, 653, 699, 708, 735, 756, 761, 803, 841, 850, 871, 887, 948, 966, 973, 986, 997, 1012, 1013, 1035, 1100, 1118, 1134, 1148, 1198, 1199, 1209, 1240, 1287, 1321, 1341, 1352, 1360, 1386, 1424, 1444, 1464, 1534, 1588, 1611, 1649, 1656, 1682, 1738, 2934, 3077, 3145, 3161, 3169, 3191, 3192, 3197, 3236, 3236, 3243
Zero-point energy: 130.1 kcal/mol
Entropy at 298.15 K (vibrations below 60 cm^-1 counted as 60): 555.7 J/(mol K)
Rotational constants (GHz): 0.882, 0.165, 0.150

**CC#CC=C=Cc1ccc(N)cc1, C12H11N**

Vibrational wavenumbers, cm⁻¹: 4, 31, 33, 82, 100, 161, 212, 253, 274, 281, 342, 362, 382, 396, 414, 456, 518, 539, 610, 630, 654, 724, 774, 787, 790, 828, 845, 858, 894, 954, 975, 1032, 1054, 1057, 1062, 1093, 1145, 1196, 1200, 1223, 1293, 1309, 1337, 1358, 1418, 1435, 1483, 1491, 1492, 1560, 1631, 1656, 1673, 1998, 2302, 3047, 3120, 3123, 3136, 3138, 3169, 3170, 3185, 3188, 3566, 3669
Zero-point energy: 120.3 kcal/mol
Entropy at 298.15 K (vibrations below 60 cm^-1 counted as 60): 478.5 J/(mol K)
Rotational constants (GHz): 1.987, 0.282, 0.262

**COc1ccc([C@@H]2CC[C@@H]2B(O)O)cc1, C11H15BO3**

Vibrational wavenumbers, cm⁻¹: 17, 28, 45, 77, 99, 136, 174, 215, 234, 271, 293, 302, 384, 411, 424, 466, 493, 505, 523, 538, 598, 629, 650, 675, 736, 747, 768, 813, 825, 844, 895, 917, 947, 953, 975, 991, 1013, 1026, 1031, 1038, 1046, 1075, 1085, 1126, 1177, 1183, 1199, 1213, 1226, 1233, 1252, 1263, 1273, 1279, 1287, 1331, 1338, 1381, 1411, 1421, 1456, 1480, 1488, 1506, 1509, 1518, 1556, 1626, 1663, 3021, 3036, 3050, 3067, 3071, 3089, 3123, 3136, 3157, 3167, 3182, 3203, 3218, 3846, 3886
Zero-point energy: 156.6 kcal/mol
Entropy at 298.15 K (vibrations below 60 cm^-1 counted as 60): 499.3 J/(mol K)
Rotational constants (GHz): 1.176, 0.340, 0.310

**COc1ccc([C@@H]2CC[C@H]2B(O)O)cc1, C11H15BO3**

Vibrational wavenumbers, cm⁻¹: 26, 34, 46, 80, 106, 128, 160, 203, 226, 253, 274, 329, 374, 401, 425, 457, 486, 547, 548, 559, 589, 605, 646, 657, 731, 742, 782, 820, 826, 846, 902, 931, 944, 958, 979, 984, 1003, 1029, 1031, 1042, 1082, 1084, 1099, 1129, 1183, 1190, 1196, 1214, 1221, 1241, 1252, 1257, 1264, 1287, 1293, 1323, 1338, 1392, 1406, 1432, 1456, 1480, 1490, 1507, 1511, 1518, 1554, 1626, 1663, 3021, 3021, 3036, 3058, 3069, 3089, 3114, 3131, 3159, 3168, 3174, 3204, 3219, 3845, 3849
Zero-point energy: 156.6 kcal/mol
Entropy at 298.15 K (vibrations below 60 cm^-1 counted as 60): 501.7 J/(mol K)
Rotational constants (GHz): 1.269, 0.291, 0.259